## Bond dissociation enthalpy by substituent, calculated (isolated molecules, 298.15 K, machine-learned potential, ±1.9 kJ/mol)

substituent,molecule,product,bond dissociation enthalpy (kJ/mol)
chloro,Clc1ccccc1Br,Clc1[c]cccc1Br + [H],478
acetamido,CC(=O)Nc1ccccc1Br,CC(=O)Nc1[c]cccc1Br + [H],472
phenyl,Brc1ccccc1-c1ccccc1,Brc1ccc[c]c1-c1ccccc1 + [H],473
methylthio,CSc1ccccc1Br,CSc1[c]cccc1Br + [H],473
isopropyl,CC(C)c1ccccc1Br,CC(C)c1[c]cccc1Br + [H],466
bromo,Brc1ccccc1Br,Brc1[c]cccc1Br + [H],475
methoxycarbonyl,COC(=O)c1ccccc1Br,COC(=O)c1[c]cccc1Br + [H],474
hydroxymethyl,OCc1ccccc1Br,OCc1[c]cccc1Br + [H],471
ethyl,CCc1ccccc1Br,CCc1[c]cccc1Br + [H],470
benzyl,Brc1ccccc1Cc1ccccc1,Brc1ccc[c]c1Cc1ccccc1 + [H],471
ethynyl,C#Cc1ccccc1Br,C#Cc1[c]cccc1Br + [H],477
methoxy,COc1ccccc1Br,COc1[c]cccc1Br + [H],470
vinyl,C=Cc1ccccc1Br,C=Cc1[c]cccc1Br + [H],469
dimethylamino,CN(C)c1ccccc1Br,CN(C)c1[c]cccc1Br + [H],468
amino,Nc1ccccc1Br,Nc1[c]cccc1Br + [H],473
carbamoyl,NC(=O)c1ccccc1Br,NC(=O)c1[c]cccc1Br + [H],475
nitro,O=[N+]([O-])c1ccccc1Br,O=[N+]([O-])c1[c]cccc1Br + [H],482
methyl,Cc1ccccc1Br,Cc1[c]cccc1Br + [H],471
cyclopropyl,Brc1ccccc1C1CC1,Brc1ccc[c]c1C1CC1 + [H],469
fluoro,Fc1ccccc1Br,Fc1[c]cccc1Br + [H],482